**Calculated conformers (isolated molecules, atoms numbered as in the SMILES, hydrogens last, ±0.4 kJ/mol)**

CO[C@H]1[C@H](NO)C[C@@H]2CCSC[C@@]21NN

conformer: shape | relative energy (kJ/mol)
1: C1-O2-C3-C4 134°; C3-C4-N5-O6 -52°; C4-N5-O6-H22 -127°; C12-C13-N14-N15 55°; C13-N14-N15-H33 -94°; C7 on C8 equatorial; N14 on C13 equatorial; C3 on C13 axial | 0.00
2: C1-O2-C3-C4 73°; C3-C4-N5-O6 -173°; C4-N5-O6-H22 -127°; C12-C13-N14-N15 -62°; C13-N14-N15-H33 -89°; C7 on C8 axial; N14 on C13 axial; C3 on C13 equatorial | 4.49
3: C1-O2-C3-C4 152°; C3-C4-N5-O6 -53°; C4-N5-O6-H22 -128°; C12-C13-N14-N15 164°; C13-N14-N15-H33 -47°; C7 on C8 axial; N14 on C13 axial; C3 on C13 equatorial | 4.54
4: C1-O2-C3-C4 81°; C3-C4-N5-O6 75°; C4-N5-O6-H22 -127°; C12-C13-N14-N15 -54°; C13-N14-N15-H33 84°; C7 on C8 equatorial; N14 on C13 equatorial; C3 on C13 axial; hydrogen bond N15-H···O2 2.07 Å | 9.99
5: C1-O2-C3-C4 158°; C3-C4-N5-O6 -52°; C4-N5-O6-H22 -127°; C12-C13-N14-N15 -50°; C13-N14-N15-H33 142° | 11.61

CO[C@H]1[C@@H](NO)C[C@H]2CCSC[C@]21NN

1: C1-O2-C3-C4 136°; C3-C4-N5-O6 -80°; C4-N5-O6-H22 81°; C12-C13-N14-N15 46°; C13-N14-N15-H33 159°; C7 on C8 axial; N14 on C13 axial; C3 on C13 equatorial; hydrogen bond O6-H···O2 2.04 Å | 0.00
2: C1-O2-C3-C4 157°; C3-C4-N5-O6 -82°; C4-N5-O6-H22 73°; C12-C13-N14-N15 -171°; C13-N14-N15-H33 -149°; hydrogen bond O6-H···O2 2.00 Å | 2.59
3: C1-O2-C3-C4 91°; C3-C4-N5-O6 -81°; C4-N5-O6-H22 106°; C12-C13-N14-N15 63°; C13-N14-N15-H33 86°; C7 on C8 axial; N14 on C13 axial; C3 on C13 equatorial | 2.69
4: C1-O2-C3-C4 134°; C3-C4-N5-O6 -56°; C4-N5-O6-H22 -125°; C12-C13-N14-N15 -76°; C13-N14-N15-H33 82° | 7.32

N#CC/C=C/C(=O)CS

1: C2-C3-C4-C5 1°; C4-C5-C6-O7 2°; C5-C6-C8-S9 178°; C6-C8-S9-H16 2° | 0.00
2: C2-C3-C4-C5 -1°; C4-C5-C6-O7 -5°; C5-C6-C8-S9 -70°; C6-C8-S9-H16 77° | 2.46
3: C2-C3-C4-C5 -124°; C4-C5-C6-O7 6°; C5-C6-C8-S9 -70°; C6-C8-S9-H16 -61° | 3.58
4: C2-C3-C4-C5 3°; C4-C5-C6-O7 -175°; C5-C6-C8-S9 -80°; C6-C8-S9-H16 -57° | 3.84
5: C2-C3-C4-C5 126°; C4-C5-C6-O7 -178°; C5-C6-C8-S9 -82°; C6-C8-S9-H16 -60° | 5.36

O=C(O[C@H]1CC[C@H]2C[C@H](S)C[C@H]21)c1csnn1

1: O1-C2-O3-C4 0°; C2-O3-C4-C5 84°; C8-C9-S10-H27 170°; O1-C2-C13-C14 -1° | 0.00
2: O1-C2-O3-C4 1°; C2-O3-C4-C5 84°; C8-C9-S10-H27 -58°; O1-C2-C13-C14 1° | 0.58
3: O1-C2-O3-C4 -6°; C2-O3-C4-C5 146°; C8-C9-S10-H27 -59°; O1-C2-C13-C14 -7° | 0.66
4: O1-C2-O3-C4 -1°; C2-O3-C4-C5 169°; C8-C9-S10-H27 -170°; O1-C2-C13-C14 -3° | 4.94
5: O1-C2-O3-C4 -1°; C2-O3-C4-C5 170°; C8-C9-S10-H27 61°; O1-C2-C13-C14 -3° | 4.99

COc1ccc(/C(CCCl)=N\O)cc1

1: C1-O2-C3-C4 -180°; C5-C6-C7-C8 -49°; C6-C7-C8-C9 -55°; C7-C8-C9-Cl10 -62°; C7-N11-O12-H24 -178° | 0.00
2: C1-O2-C3-C4 -1°; C5-C6-C7-C8 -137°; C6-C7-C8-C9 65°; C7-C8-C9-Cl10 -177°; C7-N11-O12-H24 175° | 0.09
3: C1-O2-C3-C4 -1°; C5-C6-C7-C8 -45°; C6-C7-C8-C9 131°; C7-C8-C9-Cl10 -67°; C7-N11-O12-H24 -174° | 4.45
4: C1-O2-C3-C4 0°; C5-C6-C7-C8 -133°; C6-C7-C8-C9 -132°; C7-C8-C9-Cl10 67°; C7-N11-O12-H24 175° | 4.66

[SiH3][C@H](Br)CCCc1ccccc1

1: Si1-C2-C4-C5 -179°; C2-C4-C5-C6 59°; C4-C5-C6-C7 55°; C5-C6-C7-C8 -114° | 0.00
2: Si1-C2-C4-C5 -175°; C2-C4-C5-C6 -178°; C4-C5-C6-C7 -60°; C5-C6-C7-C8 -71° | 1.24
3: Si1-C2-C4-C5 -175°; C2-C4-C5-C6 180°; C4-C5-C6-C7 63°; C5-C6-C7-C8 -108° | 1.91
4: Si1-C2-C4-C5 177°; C2-C4-C5-C6 57°; C4-C5-C6-C7 176°; C5-C6-C7-C8 -91° | 2.18
5: Si1-C2-C4-C5 -175°; C2-C4-C5-C6 -180°; C4-C5-C6-C7 -179°; C5-C6-C7-C8 -84° | 2.77